Conformers, calculated (isolated molecules, atoms numbered as in the SMILES, hydrogens last, ±0.4 kJ/mol)

**C=C[C@H](OC/C=C\S)Oc1ccccc1**

conformer: shape | relative energy (kJ/mol)
1: C1-C2-C3-O4 131°; C2-C3-O4-C5 -62°; C3-O4-C5-C6 179°; O4-C5-C6-C7 83°; C6-C7-S8-H24 -17° | 0.0
2: C1-C2-C3-O4 -21°; C2-C3-O4-C5 -71°; C3-O4-C5-C6 -89°; O4-C5-C6-C7 -64°; C6-C7-S8-H24 16° | 3.3
3: C1-C2-C3-O4 125°; C2-C3-O4-C5 173°; C3-O4-C5-C6 -59°; O4-C5-C6-C7 -56°; C6-C7-S8-H24 11° | 3.9
4: C1-C2-C3-O4 133°; C2-C3-O4-C5 -64°; C3-O4-C5-C6 -105°; O4-C5-C6-C7 -134°; C6-C7-S8-H24 155° | 5.1
5: C1-C2-C3-O4 -11°; C2-C3-O4-C5 169°; C3-O4-C5-C6 -74°; O4-C5-C6-C7 117°; C6-C7-S8-H24 -9° | 7.5

**CC(=O)[C@H](O)/C=C/F**

1: C1-C2-C4-O5 178°; C2-C4-O5-H13 3°; C2-C4-C6-C7 115°; hydrogen bond O5-H···O3 1.97 Å | 0.0
2: C1-C2-C4-O5 179°; C2-C4-O5-H13 3°; C2-C4-C6-C7 -119°; hydrogen bond O5-H···O3 1.97 Å | 0.4
3: C1-C2-C4-O5 -178°; C2-C4-O5-H13 1°; C2-C4-C6-C7 -120°; hydrogen bond O5-H···O3 1.97 Å | 0.7
4: C1-C2-C4-O5 -159°; C2-C4-O5-H13 -25°; C2-C4-C6-C7 17°; hydrogen bond O5-H···O3 2.08 Å | 9.4